# Computed bonds broken and formed (isolated molecules, 298.15 K, bond dissociation enthalpies in kJ/mol, ±2 kJ/mol)

CC(C)(CF)C(=O)O + OO (hydrogen peroxide) -> O=C(O)O + CC(C)(O)CF; broken C-C in CC(C)(CF)C(=O)O 373, O-O in OO (hydrogen peroxide) 210; formed C-O in O=C(O)O 465, C-O in CC(C)(O)CF 406; ΔH 583 - 871 = -288 kJ/mol

CC(C)(CF)C(F)(F)F + [H][H] (hydrogen) -> CC(CF)C(F)(F)F + C (methane); broken C-C in CC(C)(CF)C(F)(F)F 380, H-H in [H][H] (hydrogen) 435; formed C-H in CC(CF)C(F)(F)F 420, C-H in C (methane) 438; ΔH 815 - 858 = -43 kJ/mol